Calculated enthalpies of homolysis (isolated molecules, 298.15 K, from a machine-learned potential, ±0.02 eV)

CC(=O)CC=Cc1cccc(CO)c1:

bond,radicals formed,enthalpy of homolysis (eV)
C-C,[CH]=CCC(C)=O + OCc1c[c]ccc1,5.074
C-H,CC(=O)CC=Cc1cc[c]c(CO)c1 + hydrogen atom ([H]),4.913
C-H,CC(=O)CC=Cc1[c]ccc(CO)c1 + hydrogen atom ([H]),4.902
C-H,CC(=O)CC=Cc1c[c]cc(CO)c1 + hydrogen atom ([H]),4.880
C-H,CC(=O)CC=Cc1[c]c(CO)ccc1 + hydrogen atom ([H]),4.765
C-H,CC(=O)C[C]=Cc1cccc(CO)c1 + hydrogen atom ([H]),4.644
O-H,CC(=O)CC=Cc1cccc(C[O])c1 + hydrogen atom ([H]),4.579
C-H,CC(=O)CC=[C]c1cccc(CO)c1 + hydrogen atom ([H]),4.521
C-C,CC(=O)CC=Cc1c[c]ccc1 + [CH2]O,4.319
C-C,[CH2]C(C)=O + [CH]=Cc1cccc(CO)c1,4.185
C-H,[CH2]C(=O)CC=Cc1cccc(CO)c1 + hydrogen atom ([H]),4.183
C-C,methyl radical ([CH3]) + O=[C]CC=Cc1cccc(CO)c1,3.678
C-O,[CH2]c1cccc(C=CCC(C)=O)c1 + hydroxyl radical ([OH]),3.551
C-H,CC(=O)CC=Cc1cccc([CH]O)c1 + hydrogen atom ([H]),3.537
C-H,CC(=O)[CH]C=Cc1cccc(CO)c1 + hydrogen atom ([H]),3.322
C-C,acetyl radical (C[C]=O) + [CH2]C=Cc1cccc(CO)c1,2.803

CC(=O)CC=Cc1cccc(F)c1:

bond,radicals formed,enthalpy of homolysis (eV)
C-F,CC(=O)CC=Cc1c[c]ccc1 + fluorine atom ([F]),5.490
C-C,[CH]=CCC(C)=O + Fc1c[c]ccc1,5.068
C-H,CC(=O)CC=Cc1cc[c]c(F)c1 + hydrogen atom ([H]),5.009
C-H,CC(=O)CC=Cc1[c]c(F)ccc1 + hydrogen atom ([H]),4.987
C-H,CC(=O)CC=Cc1[c]ccc(F)c1 + hydrogen atom ([H]),4.918
C-H,CC(=O)CC=Cc1c[c]cc(F)c1 + hydrogen atom ([H]),4.898
C-H,CC(=O)C[C]=Cc1cccc(F)c1 + hydrogen atom ([H]),4.702
C-H,CC(=O)CC=[C]c1cccc(F)c1 + hydrogen atom ([H]),4.520
C-H,[CH2]C(=O)CC=Cc1cccc(F)c1 + hydrogen atom ([H]),4.182
C-C,[CH2]C(C)=O + [CH]=Cc1cccc(F)c1,4.128
C-C,methyl radical ([CH3]) + O=[C]CC=Cc1cccc(F)c1,3.668
C-H,CC(=O)[CH]C=Cc1cccc(F)c1 + hydrogen atom ([H]),3.319
C-C,acetyl radical (C[C]=O) + [CH2]C=Cc1cccc(F)c1,2.776